Calculated electron affinities of radicals (gas phase, 298.15 K, from a machine-learned potential, ±2 kJ/mol)

radical                 anion                    electron affinity (kJ/mol)
[CH2]S(=O)C1CCC(CN)CC1  [CH2-]S(=O)C1CCC(CN)CC1  172.2
CS(=O)[C]1CCC(CN)CC1    CS(=O)[C-]1CCC(CN)CC1    144.4
CS(=O)C1CCC(C[NH])CC1   CS(=O)C1CCC(C[NH-])CC1   96.2